Calculated enthalpies of isomers (isolated molecules, 298.15 K)

C9H14O3 (±0.9 kJ/mol)

| isomer | relative enthalpy (kJ/mol) |
| --- | --- |
| C=C[C@@H](OC)O/C=C\CC(C)=O | 0.0 |
| C=C[C@@H](OC)O/C=C/CC(C)=O | 7.0 |

C12H11NO3 (±1.1 kJ/mol)

| isomer | relative enthalpy (kJ/mol) |
| --- | --- |
| C=C/C=C(/C(=O)OC)C(=O)c1ccncc1 | 0.0 |
| C=C/C=C(\C(=O)OC)C(=O)c1ccncc1 | 2.1 |

C9H15OP (±0.9 kJ/mol)

| isomer | relative enthalpy (kJ/mol) |
| --- | --- |
| CO[C@H]1C=C[C@@H](P(C)C)C=C1 | 2.3 |
| CO[C@H]1C=C[C@H](P(C)C)C=C1 | 0.0 |

C9H18F4N2O5S2Si (±1.4 kJ/mol)

| isomer | relative enthalpy (kJ/mol) |
| --- | --- |
| CO[C@@H]([Si](C)(C)O[C@@H]1C[C@@](F)(OC(F)(F)F)[C@@H](S)N1)S(N)(=O)=O | 5.0 |
| CO[C@@H]([Si](C)(C)O[C@H]1C[C@@](F)(OC(F)(F)F)[C@@H](S)N1)S(N)(=O)=O | 0.0 |
| CO[C@@H]([Si](C)(C)O[C@@H]1C[C@](F)(OC(F)(F)F)[C@H](S)N1)S(N)(=O)=O | 10.5 |
| CO[C@@H]([Si](C)(C)O[C@H]1C[C@@](F)(OC(F)(F)F)[C@H](S)N1)S(N)(=O)=O | 10.9 |

C7H13NO2 (±1.9 kJ/mol)

| isomer | relative enthalpy (kJ/mol) |
| --- | --- |
| CC(C)C/N=C/CC(=O)O | 0.0 |
| C1C[C@@H]2COCN[C@@H]2CO1 | 102.2 |
| CC/N=C(\C[C@@H]1CO1)OC | 198.4 |
| CCC(=O)N(C)CC(C)=O | 0.2 |

C17H25N5 (±1.3 kJ/mol)

| isomer | relative enthalpy (kJ/mol) |
| --- | --- |
| CN[C@@H]1CC[C@@H](Cc2cnnnc2)C[C@@H]2C[C@H](C#N)CC[C@@H]21 | 17.2 |
| CN[C@@H]1CC[C@@H](Cc2cnnnc2)C[C@H]2C[C@@H](C#N)CC[C@H]21 | 0.0 |
| CN[C@@H]1CC[C@H](Cc2cnnnc2)C[C@@H]2C[C@H](C#N)CC[C@@H]21 | 8.8 |
| CN[C@@H]1CC[C@H](Cc2cnnnc2)C[C@@H]2C[C@@H](C#N)CC[C@H]21 | 1.9 |

C5H9NO (±0.7 kJ/mol)

| isomer | relative enthalpy (kJ/mol) |
| --- | --- |
| C=CCO/C=C\N | 0.0 |
| C=CCO/C=C/N | 14.6 |

C11H20OSi (±1 kJ/mol)

| isomer | relative enthalpy (kJ/mol) |
| --- | --- |
| C=C[C@@H](O/C=C/C1CC1)[Si](C)(C)C | 3.0 |
| C=C[C@@H](O/C=C\C1CC1)[Si](C)(C)C | 0.0 |